# Conformers, computed (isolated molecules, atoms numbered as in the SMILES, hydrogens last, ±0.004 eV)

## C=C[C@@H](C[C@@H]1CO1)C(=O)O

conformer: shape | energy above the lowest (eV)
- 1: C1-C2-C3-C4 -7°; C2-C3-C4-C5 -172°; C3-C4-C5-C6 137°; C2-C3-C8-O9 -111°; C3-C8-O10-H20 -178° | 0.000
- 2: C1-C2-C3-C4 119°; C2-C3-C4-C5 -179°; C3-C4-C5-C6 -97°; C2-C3-C8-O9 -71°; C3-C8-O10-H20 -178° | 0.015
- 3: C1-C2-C3-C4 120°; C2-C3-C4-C5 -178°; C3-C4-C5-C6 142°; C2-C3-C8-O9 114°; C3-C8-O10-H20 179° | 0.044
- 4: C1-C2-C3-C4 123°; C2-C3-C4-C5 -66°; C3-C4-C5-C6 -94°; C2-C3-C8-O9 125°; C3-C8-O10-H20 -179° | 0.057
- 5: C1-C2-C3-C4 108°; C2-C3-C4-C5 58°; C3-C4-C5-C6 -96°; C2-C3-C8-O9 -26°; C3-C8-O10-H20 177° | 0.059

## C=C[C@@H](C[C@H]1CO1)C(=O)O

- 1: C1-C2-C3-C4 107°; C2-C3-C4-C5 -65°; C3-C4-C5-C6 -139°; C2-C3-C8-O9 -36°; C3-C8-O10-H20 177° | 0.000
- 2: C1-C2-C3-C4 118°; C2-C3-C4-C5 -65°; C3-C4-C5-C6 -140°; C2-C3-C8-O9 123°; C3-C8-O10-H20 -179° | 0.021
- 3: C1-C2-C3-C4 113°; C2-C3-C4-C5 -176°; C3-C4-C5-C6 -146°; C2-C3-C8-O9 -48°; C3-C8-O10-H20 176° | 0.025
- 4: C1-C2-C3-C4 113°; C2-C3-C4-C5 -66°; C3-C4-C5-C6 95°; C2-C3-C8-O9 -31°; C3-C8-O10-H20 177° | 0.036
- 5: C1-C2-C3-C4 103°; C2-C3-C4-C5 62°; C3-C4-C5-C6 92°; C2-C3-C8-O9 -20°; C3-C8-O10-H20 179° | 0.047

## C=C[C@@H](CCCO)C(=O)O

- 1: C1-C2-C3-C4 117°; C2-C3-C4-C5 175°; C3-C4-C5-C6 67°; C4-C5-C6-O7 -61°; C5-C6-O7-H21 -40°; hydrogen bond O7-H···O9 2.08 Å | 0.000
- 2: C1-C2-C3-C4 112°; C2-C3-C4-C5 176°; C3-C4-C5-C6 71°; C4-C5-C6-O7 -61°; C5-C6-O7-H21 -47° | 0.045
- 3: C1-C2-C3-C4 110°; C2-C3-C4-C5 179°; C3-C4-C5-C6 66°; C4-C5-C6-O7 -71°; C5-C6-O7-H21 -172°; hydrogen bond O10-H···O7 1.82 Å | 0.048
- 4: C1-C2-C3-C4 113°; C2-C3-C4-C5 -65°; C3-C4-C5-C6 -178°; C4-C5-C6-O7 61°; C5-C6-O7-H21 68° | 0.071
- 5: C1-C2-C3-C4 117°; C2-C3-C4-C5 -58°; C3-C4-C5-C6 -59°; C4-C5-C6-O7 -54°; C5-C6-O7-H21 -65° | 0.077

## C=C[C@@H](CCCl)C(=O)O

- 1: C1-C2-C3-C4 122°; C2-C3-C4-C5 180°; C3-C4-C5-Cl6 62°; C2-C3-C7-O8 -91°; C3-C7-O9-H18 -177° | 0.000
- 2: C1-C2-C3-C4 116°; C2-C3-C4-C5 -61°; C3-C4-C5-Cl6 -64°; C2-C3-C7-O8 123°; C3-C7-O9-H18 -180° | 0.027
- 3: C1-C2-C3-C4 120°; C2-C3-C4-C5 -180°; C3-C4-C5-Cl6 178°; C2-C3-C7-O8 122°; C3-C7-O9-H18 180° | 0.058
- 4: C1-C2-C3-C4 103°; C2-C3-C4-C5 60°; C3-C4-C5-Cl6 179°; C2-C3-C7-O8 -29°; C3-C7-O9-H18 177° | 0.074
- 5: C1-C2-C3-C4 122°; C2-C3-C4-C5 -156°; C3-C4-C5-Cl6 -61°; C2-C3-C7-O8 -76°; C3-C7-O9-H18 -177° | 0.080

## C=C[C@@H](CCO)C(=O)O

- 1: C1-C2-C3-C4 118°; C2-C3-C4-C5 -172°; C3-C4-C5-O6 -73°; C4-C5-O6-H18 79°; C2-C3-C7-O8 139°; hydrogen bond O6-H···O8 2.14 Å | 0.000
- 2: C1-C2-C3-C4 117°; C2-C3-C4-C5 -55°; C3-C4-C5-O6 -56°; C4-C5-O6-H18 84°; C2-C3-C7-O8 -34° | 0.024
- 3: C1-C2-C3-C4 119°; C2-C3-C4-C5 -64°; C3-C4-C5-O6 -61°; C4-C5-O6-H18 177°; C2-C3-C7-O8 125° | 0.025
- 4: C1-C2-C3-C4 121°; C2-C3-C4-C5 -180°; C3-C4-C5-O6 178°; C4-C5-O6-H18 178°; C2-C3-C7-O8 122° | 0.056
- 5: C1-C2-C3-C4 116°; C2-C3-C4-C5 -65°; C3-C4-C5-O6 -177°; C4-C5-O6-H18 -176°; C2-C3-C7-O8 -30° | 0.058

## C=C[C@@H](COC)C(=O)O

- 1: C1-C2-C3-C4 117°; C2-C3-C4-O5 -179°; C3-C4-O5-C6 -173°; C2-C3-C7-O8 -69°; C3-C7-O9-H19 -178° | 0.000
- 2: C1-C2-C3-C4 112°; C2-C3-C4-O5 65°; C3-C4-O5-C6 179°; C2-C3-C7-O8 -1°; C3-C7-O9-H19 179° | 0.037
- 3: C1-C2-C3-C4 -10°; C2-C3-C4-O5 -172°; C3-C4-O5-C6 -172°; C2-C3-C7-O8 -94°; C3-C7-O9-H19 -177° | 0.044
- 4: C1-C2-C3-C4 105°; C2-C3-C4-O5 -170°; C3-C4-O5-C6 -175°; C2-C3-C7-O8 11°; C3-C7-O9-H19 7°; hydrogen bond O9-H···O5 1.79 Å | 0.050
- 5: C1-C2-C3-C4 122°; C2-C3-C4-O5 59°; C3-C4-O5-C6 178°; C2-C3-C7-O8 97°; C3-C7-O9-H19 -6°; hydrogen bond O9-H···O5 1.80 Å | 0.064